Calculated conformers of C[Si](C)(CCO)[C@@H]1C[C@H](C(=O)O)C[C@H]1N (gas phase, atoms numbered as in the SMILES, hydrogens last, ±0.4 kJ/mol):

{"conformer": "1", "shape": "C1-Si2-C4-C5 -48°; Si2-C4-C5-O6 -59°; C4-C5-O6-H26 -179°; C1-Si2-C7-C8 -66°; C8-C9-C10-O11 -76°; hydrogen bond N15-H···O6 2.25 Å", "energy_above_the_lowest_kj_per_mol": 0.0}
{"conformer": "2", "shape": "C1-Si2-C4-C5 -165°; Si2-C4-C5-O6 -60°; C4-C5-O6-H26 -176°; C1-Si2-C7-C8 -49°; C8-C9-C10-O11 -35°", "energy_above_the_lowest_kj_per_mol": 6.3}
{"conformer": "3", "shape": "C1-Si2-C4-C5 42°; Si2-C4-C5-O6 52°; C4-C5-O6-H26 61°; C1-Si2-C7-C8 -45°; C8-C9-C10-O11 -100°", "energy_above_the_lowest_kj_per_mol": 7.0}
{"conformer": "4", "shape": "C1-Si2-C4-C5 58°; Si2-C4-C5-O6 -178°; C4-C5-O6-H26 -54°; C1-Si2-C7-C8 -43°; C8-C9-C10-O11 -27°", "energy_above_the_lowest_kj_per_mol": 7.6}
{"conformer": "5", "shape": "C1-Si2-C4-C5 -176°; Si2-C4-C5-O6 172°; C4-C5-O6-H26 55°; C1-Si2-C7-C8 173°; C8-C9-C10-O11 -17°", "energy_above_the_lowest_kj_per_mol": 12.0}